Bond dissociation enthalpies (computed, isolated molecules, 298.15 K, ±0.5 kcal/mol)

NC1CCN(CO)C1:

{"bond": "C-N", "radicals_formed": "NC1CC[N]C1 + [CH2]O", "bond_dissociation_enthalpy_kcal_per_mol": 79.1}
{"bond": "C-N", "radicals_formed": "amino radical ([NH2]) + OCN1C[CH]CC1", "bond_dissociation_enthalpy_kcal_per_mol": 84.7}
{"bond": "C-O", "radicals_formed": "[CH2]N1CCC(N)C1 + hydroxyl radical ([OH])", "bond_dissociation_enthalpy_kcal_per_mol": 90.1}
{"bond": "C-H", "radicals_formed": "NC1[CH]N(CO)CC1 + hydrogen atom ([H])", "bond_dissociation_enthalpy_kcal_per_mol": 90.9}
{"bond": "C-H", "radicals_formed": "NC1C[CH]N(CO)C1 + hydrogen atom ([H])", "bond_dissociation_enthalpy_kcal_per_mol": 91.4}
{"bond": "C-H", "radicals_formed": "N[C]1CCN(CO)C1 + hydrogen atom ([H])", "bond_dissociation_enthalpy_kcal_per_mol": 91.5}
{"bond": "C-H", "radicals_formed": "NC1CCN([CH]O)C1 + hydrogen atom ([H])", "bond_dissociation_enthalpy_kcal_per_mol": 94.4}
{"bond": "C-H", "radicals_formed": "NC1[CH]CN(CO)C1 + hydrogen atom ([H])", "bond_dissociation_enthalpy_kcal_per_mol": 98.2}
{"bond": "N-H", "radicals_formed": "[NH]C1CCN(CO)C1 + hydrogen atom ([H])", "bond_dissociation_enthalpy_kcal_per_mol": 100.1}
{"bond": "O-H", "radicals_formed": "NC1CCN(C[O])C1 + hydrogen atom ([H])", "bond_dissociation_enthalpy_kcal_per_mol": 105.6}

NC1CCN(c2ccccc2)C1:

{"bond": "C-N", "radicals_formed": "amino radical ([NH2]) + [CH]1CCN(c2ccccc2)C1", "bond_dissociation_enthalpy_kcal_per_mol": 85.3}
{"bond": "C-H", "radicals_formed": "NC1[CH]N(c2ccccc2)CC1 + hydrogen atom ([H])", "bond_dissociation_enthalpy_kcal_per_mol": 89.4}
{"bond": "C-H", "radicals_formed": "NC1C[CH]N(c2ccccc2)C1 + hydrogen atom ([H])", "bond_dissociation_enthalpy_kcal_per_mol": 89.7}
{"bond": "C-H", "radicals_formed": "N[C]1CCN(c2ccccc2)C1 + hydrogen atom ([H])", "bond_dissociation_enthalpy_kcal_per_mol": 91.6}
{"bond": "C-N", "radicals_formed": "NC1CC[N]C1 + phenyl radical ([c]1ccccc1)", "bond_dissociation_enthalpy_kcal_per_mol": 95.8}
{"bond": "C-H", "radicals_formed": "NC1[CH]CN(c2ccccc2)C1 + hydrogen atom ([H])", "bond_dissociation_enthalpy_kcal_per_mol": 98.4}
{"bond": "N-H", "radicals_formed": "[NH]C1CCN(c2ccccc2)C1 + hydrogen atom ([H])", "bond_dissociation_enthalpy_kcal_per_mol": 100.7}
{"bond": "C-H", "radicals_formed": "NC1CCN(c2c[c]ccc2)C1 + hydrogen atom ([H])", "bond_dissociation_enthalpy_kcal_per_mol": 112.0}
{"bond": "C-H", "radicals_formed": "NC1CCN(c2[c]cccc2)C1 + hydrogen atom ([H])", "bond_dissociation_enthalpy_kcal_per_mol": 112.4}
{"bond": "C-H", "radicals_formed": "NC1CCN(c2cc[c]cc2)C1 + hydrogen atom ([H])", "bond_dissociation_enthalpy_kcal_per_mol": 113.7}

NCC1CCN(C(=O)O)C1:

{"bond": "C-C", "radicals_formed": "[CH2]N + O=C(O)N1C[CH]CC1", "bond_dissociation_enthalpy_kcal_per_mol": 81.5}
{"bond": "C-N", "radicals_formed": "amino radical ([NH2]) + [CH2]C1CCN(C(=O)O)C1", "bond_dissociation_enthalpy_kcal_per_mol": 85.6}
{"bond": "C-H", "radicals_formed": "N[CH]C1CCN(C(=O)O)C1 + hydrogen atom ([H])", "bond_dissociation_enthalpy_kcal_per_mol": 91.9}
{"bond": "C-H", "radicals_formed": "NCC1[CH]N(C(=O)O)CC1 + hydrogen atom ([H])", "bond_dissociation_enthalpy_kcal_per_mol": 92.5}
{"bond": "C-H", "radicals_formed": "NCC1C[CH]N(C(=O)O)C1 + hydrogen atom ([H])", "bond_dissociation_enthalpy_kcal_per_mol": 92.6}
{"bond": "C-N", "radicals_formed": "NCC1CC[N]C1 + O=[C]O", "bond_dissociation_enthalpy_kcal_per_mol": 96.6}
{"bond": "C-H", "radicals_formed": "NC[C]1CCN(C(=O)O)C1 + hydrogen atom ([H])", "bond_dissociation_enthalpy_kcal_per_mol": 97.4}
{"bond": "C-H", "radicals_formed": "NCC1[CH]CN(C(=O)O)C1 + hydrogen atom ([H])", "bond_dissociation_enthalpy_kcal_per_mol": 99.3}
{"bond": "N-H", "radicals_formed": "[NH]CC1CCN(C(=O)O)C1 + hydrogen atom ([H])", "bond_dissociation_enthalpy_kcal_per_mol": 99.7}
{"bond": "O-H", "radicals_formed": "NCC1CCN(C([O])=O)C1 + hydrogen atom ([H])", "bond_dissociation_enthalpy_kcal_per_mol": 108.7}
{"bond": "C-O", "radicals_formed": "NCC1CCN([C]=O)C1 + hydroxyl radical ([OH])", "bond_dissociation_enthalpy_kcal_per_mol": 108.7}

NCC1CCN(C(F)(F)F)C1:

{"bond": "C-C", "radicals_formed": "[CH2]N + FC(F)(F)N1C[CH]CC1", "bond_dissociation_enthalpy_kcal_per_mol": 80.2}
{"bond": "C-N", "radicals_formed": "amino radical ([NH2]) + [CH2]C1CCN(C(F)(F)F)C1", "bond_dissociation_enthalpy_kcal_per_mol": 85.6}
{"bond": "C-H", "radicals_formed": "N[CH]C1CCN(C(F)(F)F)C1 + hydrogen atom ([H])", "bond_dissociation_enthalpy_kcal_per_mol": 92.0}
{"bond": "C-H", "radicals_formed": "NCC1[CH]N(C(F)(F)F)CC1 + hydrogen atom ([H])", "bond_dissociation_enthalpy_kcal_per_mol": 93.4}
{"bond": "C-H", "radicals_formed": "NCC1C[CH]N(C(F)(F)F)C1 + hydrogen atom ([H])", "bond_dissociation_enthalpy_kcal_per_mol": 93.8}
{"bond": "C-N", "radicals_formed": "NCC1CC[N]C1 + F[C](F)F", "bond_dissociation_enthalpy_kcal_per_mol": 95.0}
{"bond": "C-H", "radicals_formed": "NC[C]1CCN(C(F)(F)F)C1 + hydrogen atom ([H])", "bond_dissociation_enthalpy_kcal_per_mol": 96.2}
{"bond": "C-H", "radicals_formed": "NCC1[CH]CN(C(F)(F)F)C1 + hydrogen atom ([H])", "bond_dissociation_enthalpy_kcal_per_mol": 97.9}
{"bond": "N-H", "radicals_formed": "[NH]CC1CCN(C(F)(F)F)C1 + hydrogen atom ([H])", "bond_dissociation_enthalpy_kcal_per_mol": 99.9}
{"bond": "C-F", "radicals_formed": "NCC1CCN([C](F)F)C1 + fluorine atom ([F])", "bond_dissociation_enthalpy_kcal_per_mol": 125.0}

NCC1CCN(C2CC2)C1:

{"bond": "C-C", "radicals_formed": "[CH2]N + [CH]1CCN(C2CC2)C1", "bond_dissociation_enthalpy_kcal_per_mol": 79.9}
{"bond": "C-N", "radicals_formed": "amino radical ([NH2]) + [CH2]C1CCN(C2CC2)C1", "bond_dissociation_enthalpy_kcal_per_mol": 85.8}
{"bond": "C-N", "radicals_formed": "NCC1CC[N]C1 + [CH]1CC1", "bond_dissociation_enthalpy_kcal_per_mol": 88.6}
{"bond": "C-H", "radicals_formed": "N[CH]C1CCN(C2CC2)C1 + hydrogen atom ([H])", "bond_dissociation_enthalpy_kcal_per_mol": 90.6}
{"bond": "C-H", "radicals_formed": "NCC1[CH]N(C2CC2)CC1 + hydrogen atom ([H])", "bond_dissociation_enthalpy_kcal_per_mol": 91.0}
{"bond": "C-H", "radicals_formed": "NCC1C[CH]N(C2CC2)C1 + hydrogen atom ([H])", "bond_dissociation_enthalpy_kcal_per_mol": 91.3}
{"bond": "C-H", "radicals_formed": "NC[C]1CCN(C2CC2)C1 + hydrogen atom ([H])", "bond_dissociation_enthalpy_kcal_per_mol": 96.3}
{"bond": "C-H", "radicals_formed": "NCC1[CH]CN(C2CC2)C1 + hydrogen atom ([H])", "bond_dissociation_enthalpy_kcal_per_mol": 97.9}
{"bond": "C-H", "radicals_formed": "NCC1CCN([C]2CC2)C1 + hydrogen atom ([H])", "bond_dissociation_enthalpy_kcal_per_mol": 99.3}
{"bond": "N-H", "radicals_formed": "[NH]CC1CCN(C2CC2)C1 + hydrogen atom ([H])", "bond_dissociation_enthalpy_kcal_per_mol": 99.5}
{"bond": "C-H", "radicals_formed": "NCC1CCN(C2[CH]C2)C1 + hydrogen atom ([H])", "bond_dissociation_enthalpy_kcal_per_mol": 109.4}

NCC1CCN(CN)C1:

{"bond": "C-N", "radicals_formed": "NCC1CC[N]C1 + [CH2]N", "bond_dissociation_enthalpy_kcal_per_mol": 74.1}
{"bond": "C-C", "radicals_formed": "[CH2]N + NCN1C[CH]CC1", "bond_dissociation_enthalpy_kcal_per_mol": 80.1}
{"bond": "C-N", "radicals_formed": "[CH2]N1CCC(CN)C1 + amino radical ([NH2])", "bond_dissociation_enthalpy_kcal_per_mol": 80.5}
{"bond": "C-N", "radicals_formed": "amino radical ([NH2]) + [CH2]C1CCN(CN)C1", "bond_dissociation_enthalpy_kcal_per_mol": 86.0}
{"bond": "C-H", "radicals_formed": "NCC1[CH]N(CN)CC1 + hydrogen atom ([H])", "bond_dissociation_enthalpy_kcal_per_mol": 89.8}
{"bond": "C-H", "radicals_formed": "NCC1C[CH]N(CN)C1 + hydrogen atom ([H])", "bond_dissociation_enthalpy_kcal_per_mol": 90.9}
{"bond": "C-H", "radicals_formed": "N[CH]C1CCN(CN)C1 + hydrogen atom ([H])", "bond_dissociation_enthalpy_kcal_per_mol": 91.3}
{"bond": "C-H", "radicals_formed": "N[CH]N1CCC(CN)C1 + hydrogen atom ([H])", "bond_dissociation_enthalpy_kcal_per_mol": 91.7}
{"bond": "C-H", "radicals_formed": "NC[C]1CCN(CN)C1 + hydrogen atom ([H])", "bond_dissociation_enthalpy_kcal_per_mol": 96.6}
{"bond": "C-H", "radicals_formed": "NCC1[CH]CN(CN)C1 + hydrogen atom ([H])", "bond_dissociation_enthalpy_kcal_per_mol": 98.0}
{"bond": "N-H", "radicals_formed": "[NH]CC1CCN(CN)C1 + hydrogen atom ([H])", "bond_dissociation_enthalpy_kcal_per_mol": 99.4}
{"bond": "N-H", "radicals_formed": "[NH]CN1CCC(CN)C1 + hydrogen atom ([H])", "bond_dissociation_enthalpy_kcal_per_mol": 100.8}